Heats of reaction (calculated, isolated molecules, 298.15 K, from a machine-learned potential, ±0.5 kcal/mol):

reaction	type	reaction enthalpy (kcal/mol)	ΔG (kcal/mol)	log10 K
CS(=O)C1CC1 + [H][H] ⇌ CCCS(C)=O	opening of the three-membered ring with hydrogen	-35.6	-28.2	20.7
CS(=O)C1CC1 + [H][H] ⇌ CC(C)S(C)=O	opening of the three-membered ring with hydrogen	-37.1	-29.6	21.7
CS(=O)C1CC1 + ClCl ⇌ CS(=O)C1CC1Cl + Cl	chlorination of a saturated carbon	-27.4	-27.1	19.8
CS(=O)C1CC1 + ClCl ⇌ O=S(CCl)C1CC1 + Cl	chlorination of a saturated carbon	-25.4	-25.0	18.4
CS(=O)C1CC1CO ⇌ CS(=O)C1CC1C=O + [H][H]	loss of hydrogen from the alcohol	16.8	7.2	-5.3
CS(=O)C1CC1CO ⇌ C=C1CC1S(C)=O + O	loss of water	21.5	9.2	-6.7
CS(=O)C1CC1CO + [H][H] ⇌ CS(=O)CCCCO	opening of the three-membered ring with hydrogen	-34.8	-26.5	19.4
CS(=O)C1CC1CO + C ⇌ CC1CC1S(C)=O + CO	exchange of groups with methane	7.3	4.4	-3.3
CS(=O)C1CC1CO + ClCl ⇌ CS(=O)C1C(Cl)C1CO + Cl	chlorination of a saturated carbon	-25.8	-26.1	19.1
CS(=O)C1CC1CO + [H][H] ⇌ CC(CO)CS(C)=O	opening of the three-membered ring with hydrogen	-36.9	-28.5	20.9
CS(=O)C1CC1CO + ClCl ⇌ O=S(CCl)C1CC1CO + Cl	chlorination of a saturated carbon	-23.1	-23.5	17.2
CS(=O)C1CC1N + ClCl ⇌ NC1CC1S(=O)CCl + Cl	chlorination of a saturated carbon	-25.0	-24.4	17.9
CS(=O)C1CC1N + ClCl ⇌ CS(=O)C1CC1(N)Cl + Cl	chlorination of a saturated carbon	-30.4	-29.8	21.8
CS(=O)C1CC1N + [H][H] ⇌ CC(N)CS(C)=O	opening of the three-membered ring with hydrogen	-37.0	-28.8	21.1
CS(=O)C1CC1N + [H][H] ⇌ CS(=O)CCCN	opening of the three-membered ring with hydrogen	-34.1	-25.7	18.8
CSC1CC1C1CC1 + ClCl ⇌ CSC1(Cl)CC1C1CC1 + Cl	chlorination of a saturated carbon	-29.2	-28.4	20.8
CSC1CC1C1CC1 + ClCl ⇌ ClCSC1CC1C1CC1 + Cl	chlorination of a saturated carbon	-28.2	-27.3	20.0
CSC1CC1C1CC1 + [H][H] ⇌ CSC1CC1C(C)C	opening of the three-membered ring with hydrogen	-38.7	-30.8	22.6
CSC1CC1C1CC1 + OO ⇌ CS(=O)C1CC1C1CC1 + O	oxidation of the sulfur atom with hydrogen peroxide	-53.1	-51.3	37.6
CSC1CC1C1CC1 + [H][H] ⇌ CSCCCC1CC1	opening of the three-membered ring with hydrogen	-34.0	-26.2	19.2
CSC1CC1C=O + CN ⇌ CN=CC1CC1SC + O	imine formation with methylamine	-3.5	-2.1	1.5
CSC1CC1C=O + C ⇌ C=O + CSC1CC1C	exchange of groups with methane	12.7	11.5	-8.4
CSC1CC1C=O + NO ⇌ CSC1CC1C=NO + O	oxime formation	-11.4	-9.8	7.2
CSC1CC1C=O + O ⇌ CSC1CC1C(O)O	hydration of the carbonyl group	-5.7	6.8	-5.0
CSC1CC1C=O + ClCl ⇌ CSC1C(Cl)C1C=O + Cl	chlorination of a saturated carbon	-25.5	-24.9	18.2
CSC1CC1C=O + [H][H] ⇌ CSCCCC=O	opening of the three-membered ring with hydrogen	-32.7	-24.6	18.1
CSC1CC1C=O + OO ⇌ CS(=O)C1CC1C=O + O	oxidation of the sulfur atom with hydrogen peroxide	-52.6	-51.0	37.4
CSC1CC1C=O + ClCl ⇌ CSC1(Cl)CC1C=O + Cl	chlorination of a saturated carbon	-26.5	-25.9	19.0
C[Si](C)(C)C1CC1 + ClCl ⇌ C[Si](C)(C)C1(Cl)CC1 + Cl	chlorination of a saturated carbon	-30.2	-29.5	21.6
C[Si](C)(C)C1CC1 + [H][H] ⇌ CC(C)[Si](C)(C)C	opening of the three-membered ring with hydrogen	-34.5	-26.6	19.5
C[Si](C)(C)C1CC1 + [H][H] ⇌ CCC[Si](C)(C)C	opening of the three-membered ring with hydrogen	-35.3	-27.9	20.4
C[Si](C)(C)C1CC1 + ClCl ⇌ C[Si](C)(C)C1CC1Cl + Cl	chlorination of a saturated carbon	-28.8	-28.4	20.8
ClC1CC1C1CC1 + [H][H] ⇌ ClCCCC1CC1	opening of the three-membered ring with hydrogen	-37.2	-29.0	21.3
ClC1CC1C1CC1 ⇌ C1=CC1C1CC1 + Cl	loss of hydrogen chloride	38.5	27.4	-20.1
ClC1CC1C1CC1 + ClCl ⇌ ClC1CC1C1CC1Cl + Cl	chlorination of a saturated carbon	-28.0	-27.1	19.9
ClC1CC1C1CC1 + O ⇌ OC1CC1C1CC1 + Cl	exchange of chlorine for hydroxyl	5.0	5.6	-4.1
ClC1CC1C1CC1 + [H][H] ⇌ CC(C)C1CC1Cl	opening of the three-membered ring with hydrogen	-38.4	-30.5	22.4
ClC1CC1C1CC1 ⇌ C1=C(C2CC2)C1 + Cl	loss of hydrogen chloride	36.1	24.6	-18.0
ClC1CC1C1CC1 + ClCl ⇌ ClC1CC1(Cl)C1CC1 + Cl	chlorination of a saturated carbon	-28.8	-28.1	20.6
ClC1CC1Cl + ClCl ⇌ ClC1C(Cl)C1Cl + Cl	chlorination of a saturated carbon	-24.6	-24.6	18.0
ClC1CC1Cl ⇌ ClC1C=C1 + Cl	loss of hydrogen chloride	32.5	21.2	-15.6
ClC1CC1Cl + O ⇌ OC1CC1Cl + Cl	exchange of chlorine for hydroxyl	3.8	3.9	-2.9
ClC1CC1Cl + [H][H] ⇌ ClCCCCl	opening of the three-membered ring with hydrogen	-40.5	-32.6	23.9
ClC1CC1Cl ⇌ ClC1=CC1 + Cl	loss of hydrogen chloride	38.3	26.9	-19.7
ClC1CC1Cl + [H][H] ⇌ CC(Cl)CCl	opening of the three-membered ring with hydrogen	-42.4	-34.8	25.5
ClC1CC1Cl + ClCl ⇌ ClC1CC1(Cl)Cl + Cl	chlorination of a saturated carbon	-24.0	-23.6	17.3